**Electron affinities of radicals, computed (gas phase, 298.15 K, machine-learned potential, ±2 kJ/mol)**

radical: anion; electron affinity (kJ/mol)
C[C](C=O)CCN(C)C: C[C-](C=O)CCN(C)C; 149